Calculated enthalpies of homolysis (isolated molecules, 298.15 K, ±0.5 kcal/mol)

COCC(C)(C)C(C)C:

| bond | radicals formed | enthalpy of homolysis (kcal/mol) |
| --- | --- | --- |
| C-H | [CH2]C(C)(COC)C(C)C + [H] | 101.8 |
| C-H | [CH2]C(C)C(C)(C)COC + [H] | 101.0 |
| C-H | COCC(C)(C)[C](C)C + [H] | 96.5 |
| C-H | [CH2]OCC(C)(C)C(C)C + [H] | 96.1 |
| C-H | CO[CH]C(C)(C)C(C)C + [H] | 95.4 |
| C-C | C[CH]C(C)(C)COC + [CH3] | 87.0 |
| C-C | COC[C](C)C(C)C + [CH3] | 86.7 |
| C-O | C[O] + [CH2]C(C)(C)C(C)C | 86.4 |
| C-C | COC[C](C)C + C[CH]C | 83.6 |
| C-O | [CH3] + CC(C)C(C)(C)C[O] | 83.6 |
| C-C | [CH2]OC + C[C](C)C(C)C | 83.1 |

COC(=O)C[N+](=O)[O-]:

| bond | radicals formed | enthalpy of homolysis (kcal/mol) |
| --- | --- | --- |
| C-O | C[O] + O=[C]C[N+](=O)[O-] | 100.6 |
| C-H | [CH2]OC(=O)C[N+](=O)[O-] + [H] | 100.5 |
| C-H | COC(=O)[CH][N+](=O)[O-] + [H] | 99.1 |
| C-O | [CH3] + [O]C(=O)C[N+](=O)[O-] | 91.3 |
| C-C | CO[C]=O + [CH2][N+](=O)[O-] | 88.3 |
| C-N | [CH2]C(=O)OC + O=[N+][O-] | 51.8 |